Geometry (calculated, gas phase, Å, at the energy minimum)

**CS[C@@H]1CC[C@@H](C(C)C)C1, C9H18S**

28
C9H18S
C -3.1202 2.5608 0.0531
S -2.5526 1.6288 1.4844
C -1.7315 0.2652 0.6358
C -1.2594 -0.7818 1.6486
C -0.1276 -1.4886 0.9130
C 0.6389 -0.3359 0.2569
C 1.5713 -0.7411 -0.8806
C 2.2928 0.4742 -1.4525
C 2.5838 -1.7870 -0.4288
C -0.4698 0.6519 -0.1694
H -3.7878 1.9561 -0.5585
H -3.6664 3.4243 0.4248
H -2.2807 2.9052 -0.5473
H -2.4689 -0.1904 -0.0283
H -2.0649 -1.4392 1.9704
H -0.8602 -0.2798 2.5338
H -0.5361 -2.1466 0.1392
H 0.4930 -2.0935 1.5721
H 1.2469 0.1418 1.0342
H 0.9490 -1.1790 -1.6702
H 1.5943 1.2241 -1.8220
H 2.9102 0.9415 -0.6824
H 2.9473 0.1882 -2.2761
H 2.0985 -2.7012 -0.0902
H 3.2621 -2.0473 -1.2415
H 3.1854 -1.3995 0.3965
H -0.1838 1.6851 0.0258
H -0.6636 0.5636 -1.2406

Rotational constants (GHz): 2.267, 0.566, 0.478

**O=C(c1ccccc1)[C@H]1CC[C@@H](S(=O)(=O)N[C@@H]2N[C@H](F)[C@@H]2Br)CC1, C16H20BrFN2O3S**

44
C16H20BrFN2O3S
O 1.2764 -2.5479 -1.4944
C 0.4678 -2.6974 -0.6000
C -0.8622 -3.3221 -0.8964
C -1.7091 -3.8175 0.0969
C -2.9202 -4.4090 -0.2448
C -3.2982 -4.5005 -1.5793
C -2.4592 -4.0072 -2.5751
C -1.2462 -3.4264 -2.2354
C 0.7690 -2.2591 0.8255
C 2.2336 -1.8586 1.0070
C 2.5832 -0.5094 0.3798
C 1.6268 0.5690 0.8823
S 2.0785 2.1307 0.1608
O 1.7804 2.0831 -1.2398
O 3.3847 2.4663 0.6311
N 1.0244 3.1925 0.8581
C 0.0480 3.8275 0.0208
N 0.4697 5.0495 -0.6688
C -0.7328 5.7535 -0.3313
F -0.5106 7.0081 0.1625
C -1.0781 4.6517 0.6941
Br -0.7800 5.1374 2.5233
C 0.1808 0.2003 0.5789
C -0.1669 -1.1194 1.2625
H -1.4287 -3.7565 1.1388
H -3.5661 -4.7975 0.5296
H -4.2420 -4.9566 -1.8432
H -2.7508 -4.0790 -3.6132
H -0.5757 -3.0472 -2.9931
H 0.5676 -3.1229 1.4654
H 2.8788 -2.6269 0.5828
H 2.4385 -1.8159 2.0802
H 3.6090 -0.2402 0.6277
H 2.5045 -0.5766 -0.7047
H 1.7573 0.7249 1.9572
H 1.5114 3.8273 1.4789
H -0.3656 3.0647 -0.6375
H 0.7683 4.9880 -1.6312
H -1.4768 5.8623 -1.1219
H -2.0753 4.2332 0.6351
H -0.4922 0.9824 0.9319
H 0.0584 0.1128 -0.5037
H -0.0742 -0.9965 2.3447
H -1.2061 -1.3749 1.0579

Rotational constants (GHz): 0.310, 0.078, 0.072

**O=C(c1ccccc1)[C@H]1CC[C@@H](S(=O)(=O)N[C@@H]2N[C@H](F)[C@H]2Br)CC1, C16H20BrFN2O3S**

44
C16H20BrFN2O3S
O 1.9619 -0.6330 -0.7687
C 1.9865 0.4593 -0.2343
C 2.0084 1.6987 -1.0747
C 2.3505 2.9536 -0.5671
C 2.3711 4.0661 -1.4005
C 2.0395 3.9349 -2.7442
C 1.6951 2.6868 -3.2570
C 1.6852 1.5746 -2.4282
C 1.9761 0.6054 1.2805
C 0.6704 1.2659 1.7517
C -0.5241 0.3357 1.5672
C -0.3012 -0.9604 2.3382
S -1.7055 -2.0433 2.1821
O -2.8764 -1.2846 2.5017
O -1.4038 -3.2648 2.8579
N -1.7524 -2.4033 0.5806
C -2.6902 -1.7887 -0.3103
N -3.7322 -2.6801 -0.8396
C -3.6014 -2.1398 -2.1702
F -3.5550 -3.1014 -3.1447
C -2.2464 -1.5567 -1.7671
Br -1.8476 0.2430 -2.2940
C 0.9795 -1.6671 1.9094
C 2.1828 -0.7286 1.9979
H 2.6113 3.0718 0.4750
H 2.6444 5.0322 -1.0009
H 2.0509 4.8013 -3.3901
H 1.4375 2.5832 -4.3014
H 1.4268 0.5970 -2.8084
H 2.8064 1.2677 1.5402
H 0.7753 1.5164 2.8105
H 0.4924 2.1980 1.2164
H -1.4380 0.8213 1.9062
H -0.6444 0.1070 0.5040
H -0.2822 -0.7506 3.4130
H -1.5445 -3.3751 0.3988
H -3.0609 -0.8791 0.1587
H -4.6396 -2.6722 -0.3960
H -4.3474 -1.4078 -2.4770
H -1.4204 -2.1908 -2.0719
H 0.8681 -2.0044 0.8801
H 1.1434 -2.5419 2.5370
H 2.3931 -0.5107 3.0485
H 3.0572 -1.2355 1.5908

Rotational constants (GHz): 0.235, 0.154, 0.104

**COC(=O)/C(CS)=N/O, C4H7NO3S**

16
C4H7NO3S
C 2.3030 1.7457 -0.9137
O 1.6036 0.7101 -0.2120
C 0.2811 0.7716 -0.3301
O -0.3101 1.6005 -0.9785
C -0.4397 -0.2971 0.4274
C -1.9092 -0.4284 0.2121
S -2.2849 -1.7033 -1.0303
N 0.2647 -1.0327 1.2044
O -0.5255 -1.9932 1.8302
H 2.0070 2.7211 -0.5372
H 2.0878 1.6921 -1.9773
H 3.3532 1.5612 -0.7223
H -2.2953 0.5002 -0.1969
H -2.4139 -0.6653 1.1430
H -1.8329 -2.7298 -0.3020
H 0.1111 -2.4528 2.3832

Rotational constants (GHz): 2.119, 0.882, 0.690

**CC(=O)OC(=O)/C=C/[C@@H](O)S(C)(=O)=O, C7H10O6S**

24
C7H10O6S
C 2.7106 2.7661 -1.7800
C 1.9458 1.5120 -2.0527
O 2.3260 0.5500 -2.6436
O 0.6932 1.5807 -1.4606
C -0.3130 0.7726 -1.9707
O -0.4833 0.6221 -3.1429
C -1.1603 0.1844 -0.9210
C -0.8860 0.2960 0.3800
C -1.7105 -0.3454 1.4379
O -2.7966 -1.0317 0.8995
S -0.7078 -1.4861 2.4323
C -0.0185 -2.6086 1.2609
O 0.3422 -0.7277 3.0438
O -1.6609 -2.2026 3.2354
H 2.2284 3.5940 -2.2967
H 3.7297 2.6496 -2.1293
H 2.6943 2.9855 -0.7148
H -2.0175 -0.3681 -1.2748
H -0.0272 0.8565 0.7233
H -2.0030 0.3972 2.1915
H -3.2296 -1.4974 1.6241
H 0.4489 -3.3940 1.8502
H 0.7177 -2.0904 0.6547
H -0.8228 -3.0146 0.6534

Rotational constants (GHz): 1.163, 0.292, 0.264